# Computed geometry of C#C[C@H]1SC[C@]2(OC)[C@H](C(N)=O)CN[C@@H]12, C10H14N2O2S (isolated molecules, Å, at the energy minimum)

29
C#C[C@H]1SC[C@]2(OC)[C@H](C(N)=O)CN[C@@H]12
H -1.456 1.605 -1.204
C 0.951 0.780 0.746
N 1.194 -1.672 0.459
H -2.837 0.848 0.244
H 0.077 -2.399 -2.316
C -2.157 0.626 1.069
H 0.489 1.237 1.620
O 2.586 1.485 -0.862
H 0.455 -2.051 1.042
C 0.562 -1.065 -0.693
C -1.289 -2.772 -0.797
C -0.441 -1.846 -1.536
H -2.724 0.172 1.877
C -0.681 0.866 -1.392
H 0.132 1.332 -1.945
H 2.084 3.806 -0.139
H -2.561 -4.300 0.291
S -1.406 -0.504 -2.375
H -1.713 1.560 1.429
C -0.148 0.176 -0.155
C 1.786 1.798 0.002
C 1.781 -0.498 1.133
N 1.535 3.098 0.314
H 0.964 3.348 1.097
H 1.349 -0.704 -1.361
H 2.799 -0.363 0.773
O -1.176 -0.312 0.693
C -1.960 -3.591 -0.221
H 1.803 -0.656 2.208

Rotational constants (GHz): 0.901, 0.443, 0.418